**Calculated geometry (gas phase, Å, at the energy minimum)**

27
C12H10F3NS
F 0.2331 -5.4565 0.5654
H 0.1722 -3.0669 -2.5459
H 1.3173 5.5611 2.1457
C -1.3173 2.9531 -0.5829
C 0.6506 -4.7663 -0.5013
C -1.2281 1.6592 -1.1441
C -0.7566 2.8979 0.6771
H -1.5959 1.3491 -2.1069
H 0.1235 1.3006 1.7189
H -1.7489 3.8317 -1.0297
H 1.8364 4.0181 1.4407
F 1.9815 -4.9287 -0.5694
C 0.1671 -2.6994 0.8215
H -0.2512 -0.8877 1.8649
C -0.6230 0.8342 -0.2119
H 0.2980 -3.2745 1.7263
C -0.3126 -0.5892 -0.2693
H 1.0208 5.2355 0.4252
C 0.0887 -2.5828 -1.5839
H -0.3218 -0.6567 -2.4159
N -0.3501 1.6029 0.8870
C 0.2752 -3.3189 -0.4176
C -0.1311 -1.3460 0.8925
C 1.0747 4.7922 1.4153
F 0.1357 -5.3556 -1.5860
S -0.5402 4.1237 1.8927
C -0.1981 -1.2298 -1.5082
SMILES: CSc1ccc(-c2ccc(C(F)(F)F)cc2)[nH]1

24
C11H10FNS
N 1.1511 0.1793 0.5073
H -3.5989 1.3884 1.5719
C 2.4177 -0.0292 0.0124
S 3.8080 0.7442 0.7151
H 0.9660 0.6945 1.3490
C 2.3053 -0.9101 -1.0424
H 0.4987 -1.8836 -1.9209
H -1.5598 -2.4639 -0.7600
H -1.1790 1.4021 1.0485
C -3.1364 0.5557 1.0635
C -1.7771 0.5432 0.7744
H 3.1247 -1.2585 -1.6465
C -3.9055 -0.5224 0.6694
C 0.9363 -1.2419 -1.1756
C -1.1887 -0.5378 0.1119
C 3.8517 2.2853 -0.2366
C -3.3634 -1.6082 0.0047
H -3.9983 -2.4337 -0.2804
H 3.9982 2.0701 -1.2912
F -5.2213 -0.5161 0.9394
H 2.9378 2.8548 -0.0923
C 0.2385 -0.5588 -0.1965
C -2.0024 -1.6116 -0.2643
H 4.6967 2.8581 0.1394
SMILES: CSc1ccc(-c2ccc(F)cc2)[nH]1

21
C9H9NS2
C -3.1928 -2.1528 0.9603
C 1.8806 0.7223 -0.1168
H 2.1671 1.4437 -2.1558
S -1.9311 -1.0873 1.4146
H -3.8254 -3.1311 -0.8524
H 3.4803 3.2220 2.0633
H 2.4398 3.4952 0.6499
H -1.7660 -2.0154 -2.0563
C 2.6691 2.8136 1.4639
H -3.9137 -2.4786 1.6900
H 0.8855 -0.3659 1.3890
C -1.2668 -1.0837 -0.1781
C -2.0171 -1.8668 -1.0173
C 0.3291 0.2558 -1.6862
C 1.5660 0.9000 -1.4481
H -0.2206 0.2235 -2.6109
H 1.7946 2.6700 2.0925
S 3.2616 1.2321 0.8085
N 0.8646 -0.0121 0.4485
C -0.0826 -0.3102 -0.4937
C -3.1223 -2.4744 -0.3647
SMILES: CSc1ccc(-c2cccs2)[nH]1

17
C6H9NS
C 0.6372 1.2924 0.5291
H 1.7591 0.3145 -1.1518
H -0.7642 2.4670 2.5897
H 1.0306 -1.1464 -3.0433
C 1.0285 -2.0372 -2.4200
H -2.2899 1.8548 1.9590
N -0.9626 -0.2291 0.5570
C 0.9193 0.3224 -0.4804
C -1.2835 1.5680 2.2670
S -0.4145 -2.0575 -1.3528
H 0.9545 -2.9200 -3.0492
C -0.0923 -0.6061 -0.4349
C -0.5265 0.9322 1.1549
H 1.9401 -2.0871 -1.8296
H -1.3712 0.9043 3.1282
H -1.7931 -0.7320 0.8094
H 1.2285 2.1599 0.7677
SMILES: CSc1ccc(C)[nH]1

22
C7H12N2S
H -1.1571 4.0990 -2.6879
H 0.7700 -3.0050 1.1866
H 1.0673 -2.0004 -1.0943
H -0.7756 -2.9520 0.3119
H -1.8824 2.8462 -1.6628
H -0.2957 -1.2408 3.4483
S 0.5355 2.9361 -1.5133
N 0.0052 0.8242 0.1336
C 0.5413 1.2584 -1.0655
C 0.1532 -0.5281 0.2480
C -1.0679 3.0695 -2.3466
H 1.5274 0.1656 -2.6697
C -0.2677 -2.6468 1.2233
H 1.3034 -1.0383 2.6966
H -0.7622 -3.1101 2.0742
C 0.7954 -0.9808 -0.8868
C 0.2415 -0.7696 2.6275
C 1.0357 0.1518 -1.7126
H 0.1527 0.3081 2.7383
H -1.1011 2.3987 -3.2002
N -0.3472 -1.2049 1.3658
H -0.4718 1.4191 0.7854
SMILES: CSc1ccc(N(C)C)[nH]1

17
C5H9NSSi
S -2.1446 0.2196 -1.4286
H -0.2844 2.1404 0.3659
N -0.0452 -1.0407 -0.3014
C -2.5294 1.9638 -1.2414
C -0.0203 1.1019 0.2763
C 1.0941 0.4485 0.8647
H -0.3241 -1.8969 -0.7450
C -0.7047 0.1461 -0.4443
H -3.4277 2.1397 -1.8267
H 1.8409 0.9051 1.4922
H 2.5567 -3.0745 -0.1894
H -2.7233 2.2029 -0.1987
H -1.7193 2.5773 -1.6270
H 3.4589 -1.6005 1.5019
Si 2.2336 -2.2320 0.9816
H 1.6659 -3.1174 2.0195
C 1.0730 -0.8833 0.5006
SMILES: CSc1ccc([SiH3])[nH]1